**Bonds broken and formed, calculated (gas phase, 298.15 K, bond dissociation enthalpies in kJ/mol, machine-learned potential, ±2 kJ/mol)**

COc1csc([N+](=O)[O-])n1 + Cl → COc1nc([N+](=O)[O-])sc1Cl + [H][H]
Broken: C-H in COc1csc([N+](=O)[O-])n1 502.9, Cl-H in Cl 431.1
Formed: C-Cl in COc1nc([N+](=O)[O-])sc1Cl 411.3, H-H in [H][H] 435.4
ΔH = 934.0 - 846.7 = 87.3 kJ/mol

CC(=O)OOC(=O)Cc1ccco1 + Cl → CC(=O)Cl + O=C(Cc1ccco1)OO
Broken: C-O in CC(=O)OOC(=O)Cc1ccco1 359.6, Cl-H in Cl 431.1
Formed: C-Cl in CC(=O)Cl 352.4, O-H in O=C(Cc1ccco1)OO 404.1
ΔH = 790.7 - 756.5 = 34.2 kJ/mol